Reaction thermochemistry (calculated, gas phase, 298.15 K, from a machine-learned potential, ±4 kJ/mol):

| reaction | type | ΔH (kJ/mol) | Gibbs energy of reaction (kJ/mol) |
| --- | --- | --- | --- |
| C#Cc1ccc2ccc(OC(C)=O)cc2n1 + [H][H] (hydrogen) ⇌ C=Cc1ccc2ccc(OC(C)=O)cc2n1 | hydrogenation of the C#C bond to C=C | -184 | -147 |
| C#Cc1ccc2ccc(OC(C)=O)cc2n1 + ClCl (chlorine) ⇌ C#Cc1ccc2ccc(OC(C)=O)c(Cl)c2n1 + Cl (hydrogen chloride) | chlorination of the aromatic ring | -109 | -106 |
| C#Cc1ccc2ccc(OC(C)=O)cc2n1 + C (methane) ⇌ C#C (acetylene) + CC(=O)Oc1ccc2ccc(C)nc2c1 | exchange of groups with methane | 18 | 16 |
| C#Cc1ccc2ccc(OC(C)=O)cc2n1 + ClCl (chlorine) ⇌ C#Cc1ccc2ccc(OC(=O)CCl)cc2n1 + Cl (hydrogen chloride) | chlorination of a saturated carbon | -94 | -90 |